Conformers (computed, gas phase, atoms numbered as in the SMILES, hydrogens last, from a machine-learned potential, ±0.004 eV):

FC(F)N1C[C@H]2[C@H](/C=C\c3ncc[nH]3)CC[C@@]23CCS[C@H]13:

conformer	shape	relative energy (eV)
1	F1-C2-N4-C5 65°; C6-C7-C8-C9 85°; C8-C9-C10-N11 -5°	0.000
2	F1-C2-N4-C5 -53°; C6-C7-C8-C9 153°; C8-C9-C10-N11 13°	0.007
3	F1-C2-N4-C5 64°; C6-C7-C8-C9 149°; C8-C9-C10-N11 8°	0.008
4	F1-C2-N4-C5 -67°; C6-C7-C8-C9 88°; C8-C9-C10-N11 -10°	0.035
5	F1-C2-N4-C5 176°; C6-C7-C8-C9 135°; C8-C9-C10-N11 8°	0.055

FC(F)N1CC[C@H](CCc2nnsn2)C1:

conformer	shape	relative energy (eV)
1	F1-C2-N4-C5 -61°; C6-C7-C8-C9 -178°; C7-C8-C9-C10 -59°; C8-C9-C10-N11 -71°	0.000
2	F1-C2-N4-C5 59°; C6-C7-C8-C9 60°; C7-C8-C9-C10 59°; C8-C9-C10-N11 -109°	0.009
3	F1-C2-N4-C5 58°; C6-C7-C8-C9 175°; C7-C8-C9-C10 70°; C8-C9-C10-N11 -120°	0.018
4	F1-C2-N4-C5 58°; C6-C7-C8-C9 65°; C7-C8-C9-C10 -179°; C8-C9-C10-N11 86°	0.029
5	F1-C2-N4-C5 68°; C6-C7-C8-C9 179°; C7-C8-C9-C10 -179°; C8-C9-C10-N11 -85°	0.032

FC(F)N1CC[C@]2(OC(F)(F)F)CCCCCC[C@H]12:

conformer	shape	relative energy (eV)
1	F1-C2-N4-C5 166°; C6-C7-O8-C9 -176°; C7-O8-C9-F10 87°	0.000
2	F1-C2-N4-C5 -74°; C6-C7-O8-C9 -168°; C7-O8-C9-F10 -160°	0.002
3	F1-C2-N4-C5 -74°; C6-C7-O8-C9 -82°; C7-O8-C9-F10 -79°	0.039
4	F1-C2-N4-C5 169°; C6-C7-O8-C9 -169°; C7-O8-C9-F10 -158°	0.050
5	F1-C2-N4-C5 168°; C6-C7-O8-C9 71°; C7-O8-C9-F10 -157°	0.062